Calculated electron affinities of radicals (isolated molecules, 298.15 K, machine-learned potential, ±0.02 eV)

radical: anion; electron affinity (eV)
- [NH]C1CC(=O)N(Br)C1: [NH-]C1CC(=O)N(Br)C1; 1.856
- NC1[CH]C(=O)N(Br)C1: NC1[CH-]C(=O)N(Br)C1; 2.238